Computed deprotonation enthalpies (gas phase, 298.15 K, from a machine-learned potential, ±2 kJ/mol):

CC(C)(C)c1cc2cccc(CN)c2[nH]1

{"ion_formed": "CC(C)(C)c1cc2cccc(CN)c2[n-]1", "atom": "N", "deprotonation_enthalpy_kj_per_mol": 1446}

COC1CC(C(F)(F)F)OC1=O

{"ion_formed": "CO[C-]1CC(C(F)(F)F)OC1=O", "atom": "C", "deprotonation_enthalpy_kj_per_mol": 1504}

CNC(=O)CN=[N+]=[N-]

{"ion_formed": "C[N-]C(=O)CN=[N+]=[N-]", "atom": "N", "deprotonation_enthalpy_kj_per_mol": 1474}
{"ion_formed": "CNC(=O)[CH-]N=[N+]=[N-]", "atom": "C", "deprotonation_enthalpy_kj_per_mol": 1519}